# Calculated reaction thermochemistry (isolated molecules, 298.15 K, ±0.02 eV)

| reaction | heat of reaction (eV) | Gibbs energy of reaction (eV) | log10 K |
| --- | --- | --- | --- |
| O=CC=CC(Cl)C=O + BrBr (bromine) -> O=CC(Cl)C(Br)C(Br)C=O | -1.010 | -0.494 | 8.3 |
| O=CC=CC(Cl)C=O + O (water) -> O=CC(O)CC(Cl)C=O | -0.501 | 0.017 | -0.3 |
| O=CC=CC(Cl)C=O + [H][H] (hydrogen) -> O=CCCC(Cl)C=O | -1.282 | -0.876 | 14.8 |
| O=CC=CC(Cl)C=O + Cl (hydrogen chloride) -> O=CCC(Cl)C(Cl)C=O | -0.571 | -0.088 | 1.5 |
| O=CCC=CC(F)F + Cl (hydrogen chloride) -> O=CCC(Cl)CC(F)F | -0.724 | -0.235 | 4.0 |
| O=CCC=CC(F)F + OO (hydrogen peroxide) -> O=C(O)CC=CC(F)F + O (water) | -3.808 | -3.745 | 63.3 |
| O=CCC=CC(F)F + O (water) -> O=CCC(O)CC(F)F | -0.673 | -0.151 | 2.6 |
| O=CCC=CC(F)F + CO (methanol) -> COC(O)CC=CC(F)F | -0.561 | 0.010 | -0.2 |
| O=CCC=CCCO + Cl (hydrogen chloride) -> O=CCCC(Cl)CCO | -0.710 | -0.211 | 3.6 |
| O=CCC=CCCO -> O=CCC=CCC=O + [H][H] (hydrogen) | 0.834 | 0.417 | -7.1 |
| O=CCC=CCCO + C=CC=C (1,3-butadiene) -> O=CCC1CC=CCC1CCO | -1.598 | -0.909 | 15.4 |
| O=CCC=CCCO + O (water) -> O=CCC(O)CCCO | -0.450 | 0.050 | -0.8 |